## Calculated vibrations (isolated molecules, harmonic)

### CN(C)C#CCS(C)(=O)=O, C6H11NO2S

Harmonic vibrations (cm^-1): 23, 44, 49, 125, 151, 192, 208, 230, 242, 276, 289, 329, 344, 411, 456, 479, 522, 586, 687, 714, 782, 896, 955, 974, 988, 1075, 1126, 1162, 1173, 1180, 1200, 1251, 1279, 1349, 1380, 1395, 1444, 1447, 1460, 1466, 1472, 1492, 1504, 1507, 1528, 2315, 3002, 3004, 3059, 3064, 3100, 3102, 3117, 3150, 3154, 3170, 3181
Zero-point energy: 444.2 kJ/mol
Entropy at 298.15 K (vibrations below 60 cm^-1 counted as 60): 458.5 J/(mol K)
Rotational constants (GHz): 2.775, 0.487, 0.473

### CN(C)C#CC[S@](C)=O, C6H11NOS

Harmonic vibrations (cm^-1): 22, 50, 54, 130, 162, 210, 212, 238, 262, 293, 294, 332, 362, 388, 490, 584, 676, 701, 746, 856, 948, 958, 992, 1076, 1111, 1126, 1166, 1173, 1178, 1249, 1253, 1326, 1392, 1446, 1453, 1458, 1472, 1473, 1492, 1504, 1507, 1527, 2309, 2995, 3000, 3043, 3050, 3098, 3100, 3111, 3148, 3150, 3152, 3162
Zero-point energy: 428.6 kJ/mol
Entropy at 298.15 K (vibrations below 60 cm^-1 counted as 60): 446.9 J/(mol K)
Rotational constants (GHz): 3.373, 0.547, 0.512

### CN(C)C#CCc1ccc([N+](=O)[O-])cc1, C11H12N2O2

Harmonic vibrations (cm^-1): 13, 19, 37, 55, 91, 123, 151, 182, 214, 239, 265, 286, 304, 310, 372, 419, 469, 474, 480, 529, 582, 636, 654, 689, 723, 748, 802, 845, 858, 872, 951, 958, 990, 1003, 1035, 1074, 1120, 1126, 1134, 1165, 1179, 1197, 1207, 1246, 1254, 1300, 1338, 1354, 1387, 1390, 1446, 1448, 1466, 1471, 1492, 1504, 1506, 1526, 1534, 1583, 1650, 1656, 2317, 2996, 2997, 3033, 3065, 3097, 3098, 3148, 3150, 3179, 3202, 3233, 3234
Zero-point energy: 561.5 kJ/mol
Entropy at 298.15 K (vibrations below 60 cm^-1 counted as 60): 513.3 J/(mol K)
Rotational constants (GHz): 1.602, 0.209, 0.192